# Electron affinities of radicals, computed (gas phase, 298.15 K, from a machine-learned potential, ±1.9 kJ/mol)

radical,anion,electron affinity (kJ/mol)
N[C]1CC(Br)OC1=O,N[C-]1CC(Br)OC1=O,161
N#C[C]1CCC(=O)O1,N#C[C-]1CCC(=O)O1,171
[NH]C1CC(Br)OC1=O,[NH-]C1CC(Br)OC1=O,179
NC1C[C](Br)C(=O)O1,NC1C[C-](Br)C(=O)O1,204
N#CC1C[CH]C(=O)O1,N#CC1C[CH-]C(=O)O1,229
N#C[C]1CC(S)OC1=O,N#C[C-]1CC(S)OC1=O,292
N#CC1CC([S])OC1=O,N#CC1CC([S-])OC1=O,323